Heats of reaction, computed (gas phase, 298.15 K, machine-learned potential, ±2 kJ/mol)

{"reaction": "N#CNC(N)=O + O (water) = N#CN + NC(=O)O", "type": "hydrolysis of the C(=O)-N bond", "heat_of_reaction_kj_per_mol": -6}
{"reaction": "NC(=O)NB(O)O + O (water) = N (ammonia) + O=C(O)NB(O)O", "type": "hydrolysis of the C(=O)-N bond", "heat_of_reaction_kj_per_mol": 0}
{"reaction": "NC(=O)NC(F)F + ClCl (chlorine) = NC(=O)NC(F)(F)Cl + Cl (hydrogen chloride)", "type": "chlorination of a saturated carbon", "heat_of_reaction_kj_per_mol": -107}
{"reaction": "NC(=O)NC(N)=O + O (water) = N (ammonia) + NC(=O)NC(=O)O", "type": "hydrolysis of the C(=O)-N bond", "heat_of_reaction_kj_per_mol": 1}
{"reaction": "NC(=O)NC1CC1 + ClCl (chlorine) = NC(=O)NC1(Cl)CC1 + Cl (hydrogen chloride)", "type": "chlorination of a saturated carbon", "heat_of_reaction_kj_per_mol": -128}
{"reaction": "NC(=O)NC1CO1 + O (water) = NC(=O)NC(O)CO", "type": "opening of the epoxide with water", "heat_of_reaction_kj_per_mol": -120}